## Tautomers, computed (gas phase, 298.15 K, from a machine-learned potential, ±2 kJ/mol)

tautomer A,tautomer B,ΔH (A to B) (kJ/mol),ΔG (A to B) (kJ/mol)
CSc1c[nH]c(NC(C)=O)n1,CSc1cnc(N=C(C)O)[nH]1,16,19
CSc1c[nH]c(NC(C)=O)n1,CSc1c[nH]c(=NC(C)=O)[nH]1,23,24
CSc1c[nH]c(NC(C)=O)n1,C=C(O)N=c1[nH]cc(SC)[nH]1,136,137
CSc1c[nH]c(NC(C)=O)n1,CSc1c[nH]c(N=C(C)O)n1,17,21
N#Cc1ccc(S)nn1,N#Cc1ccc(=S)[nH]n1,-15,-14
O=C(CC1CCC1)C1CC2CNCCC2N1,OC(CC1CCC1)=C1CC2CNCCC2N1,38,38
O=C(CC1CCC1)C1CC2CNCCC2N1,OC(=CC1CCC1)C1CC2CNCCC2N1,47,48
C=CCC1C2C(CC(=O)O)C12,C=CCC1C2C(C=C(O)O)C12,90,91
O=C(O)C1CCCC(C2CC2)C1,OC(O)=C1CCCC(C2CC2)C1,107,104
CN(C)CNC(=O)OCC#N,CN(C)CN=C(O)OCC#N,60,63
COCC=CCC(N)=O,COCC=CC=C(N)O,82,78
COCC=CCC(N)=O,COCC=CCC(=N)O,50,48
CC(C)CC(=O)CS(C)(=O)=O,CC(C)C=C(O)CS(C)(=O)=O,32,33
CC(C)CC(=O)CS(C)(=O)=O,CC(C)CC(O)=CS(C)(=O)=O,15,17
FC(F)(F)c1cc(C2CC2)n[nH]1,FC(F)(F)c1cc(C2CC2)[nH]n1,-2,-2
C#CCN=CCC(=O)O,C#CCNC=CC(=O)O,-25,-24
C#CCN=CCC(=O)O,C#CCN=CC=C(O)O,30,32
O=C(O)C1CCC(Cl)CC1,OC(O)=C1CCC(Cl)CC1,107,105
COc1ccc(C2CCC=C2S)cc1,COc1ccc(C2CCCC2=S)cc1,5,6
COc1ccc(C2CCC=C2S)cc1,COc1ccc(C2=C(S)CCC2)cc1,-10,-10